Geometry and vibrations (computed, isolated molecules, Å, at the energy minimum)

C[C@@H](C1CCNCC1)[C@@H]1COCN[C@@H]2CCCCC[C@@H]12, C17H32N2O

52
C[C@@H](C1CCNCC1)[C@@H]1COCN[C@@H]2CCCCC[C@@H]12
C 0.09 2.52 0.20
C 0.74 1.48 -0.70
C 2.02 0.89 -0.07
C 2.86 0.10 -1.08
C 4.14 -0.44 -0.44
N 4.97 0.57 0.18
C 4.20 1.36 1.13
C 2.92 1.96 0.56
C -0.23 0.35 -1.14
C -1.15 0.78 -2.28
O -2.02 1.87 -2.04
C -3.16 1.49 -1.32
N -2.86 1.07 0.02
C -2.42 -0.32 0.17
C -2.88 -0.83 1.54
C -3.29 -2.30 1.59
C -2.31 -3.27 0.91
C -0.85 -2.87 1.04
C -0.39 -1.87 -0.02
C -0.88 -0.42 0.05
H -0.08 2.14 1.21
H 0.72 3.41 0.28
H -0.87 2.83 -0.20
H 1.05 1.99 -1.62
H 1.72 0.21 0.74
H 3.13 0.76 -1.91
H 2.30 -0.74 -1.50
H 4.74 -0.97 -1.19
H 3.88 -1.17 0.33
H 5.34 1.19 -0.53
H 4.84 2.15 1.53
H 3.94 0.71 1.97
H 3.17 2.70 -0.21
H 2.39 2.49 1.35
H 0.39 -0.39 -1.65
H -1.74 -0.08 -2.62
H -0.52 1.09 -3.12
H -3.67 0.69 -1.89
H -3.80 2.37 -1.28
H -3.66 1.25 0.61
H -2.88 -0.94 -0.61
H -2.09 -0.64 2.27
H -3.74 -0.24 1.88
H -3.40 -2.58 2.64
H -4.28 -2.42 1.14
H -2.47 -4.26 1.32
H -2.55 -3.34 -0.15
H -0.64 -2.48 2.05
H -0.23 -3.76 0.93
H 0.70 -1.83 -0.01
H -0.67 -2.28 -1.00
H -0.50 0.02 0.97

Vibrational wavenumbers, cm⁻¹: 34, 40, 53, 84, 109, 126, 141, 163, 178, 204, 229, 240, 252, 280, 292, 314, 326, 336, 365, 378, 382, 410, 418, 440, 469, 472, 491, 519, 536, 542, 576, 589, 710, 741, 757, 792, 802, 810, 816, 832, 851, 885, 910, 918, 920, 921, 961, 966, 974, 981, 1004, 1012, 1022, 1030, 1039, 1047, 1069, 1088, 1102, 1107, 1117, 1123, 1131, 1142, 1148, 1150, 1167, 1181, 1187, 1199, 1211, 1217, 1226, 1252, 1262, 1263, 1286, 1292, 1304, 1308, 1313, 1327, 1329, 1336, 1350, 1352, 1353, 1367, 1368, 1375, 1378, 1378, 1381, 1390, 1392, 1398, 1400, 1402, 1409, 1413, 1419, 1427, 1442, 1472, 1482, 1486, 1488, 1490, 1492, 1493, 1495, 1498, 1499, 1501, 1506, 1512, 1514, 1518, 2902, 2916, 2968, 2971, 2984, 2993, 2999, 3006, 3016, 3019, 3020, 3022, 3024, 3026, 3028, 3034, 3041, 3054, 3059, 3066, 3073, 3073, 3075, 3082, 3083, 3083, 3086, 3107, 3110, 3174, 3501, 3563
Zero-point energy: 303.8 kcal/mol
Entropy at 298.15 K (vibrations below 60 cm^-1 counted as 60): 578.9 J/(mol K)
Rotational constants (GHz): 0.488, 0.219, 0.176

CSc1cncs1, C4H5NS2

12
CSc1cncs1
C 1.63 -0.96 -1.40
S -0.03 -0.39 -1.81
C -0.53 0.25 -0.27
C -1.38 -0.33 0.64
N -1.65 0.39 1.77
C -1.00 1.53 1.73
S -0.05 1.79 0.33
H 2.06 -1.36 -2.31
H 1.58 -1.75 -0.65
H 2.24 -0.14 -1.04
H -1.84 -1.30 0.50
H -1.04 2.26 2.52

Vibrational wavenumbers, cm⁻¹: 46, 126, 162, 247, 296, 435, 520, 614, 653, 723, 756, 816, 884, 894, 977, 995, 1050, 1139, 1250, 1327, 1355, 1413, 1473, 1489, 1520, 3051, 3148, 3152, 3227, 3232
Zero-point energy: 52.8 kcal/mol
Entropy at 298.15 K (vibrations below 60 cm^-1 counted as 60): 359.2 J/(mol K)
Rotational constants (GHz): 4.025, 1.297, 1.119

CP(C)/C=C/C=C/C=C/S, C8H13PS

23
CP(C)/C=C/C=C/C=C/S
C 2.21 0.47 -3.23
P 0.66 -0.45 -2.87
C 1.30 -2.16 -3.06
C 0.68 -0.33 -1.06
C -0.39 0.09 -0.36
C -0.42 0.21 1.08
C -1.50 0.65 1.76
C -1.55 0.77 3.20
C -2.63 1.22 3.85
S -2.82 1.43 5.57
H 2.46 0.35 -4.29
H 3.05 0.10 -2.63
H 2.07 1.53 -3.02
H 1.54 -2.33 -4.11
H 2.20 -2.33 -2.46
H 0.54 -2.87 -2.76
H 1.58 -0.62 -0.52
H -1.29 0.38 -0.90
H 0.47 -0.07 1.63
H -2.39 0.93 1.21
H -0.66 0.49 3.75
H -3.53 1.50 3.31
H -1.59 1.03 5.91

Vibrational wavenumbers, cm⁻¹: 29, 52, 59, 102, 144, 169, 189, 198, 215, 219, 270, 274, 279, 324, 363, 387, 479, 535, 688, 721, 775, 794, 808, 816, 835, 883, 895, 929, 934, 966, 968, 978, 1023, 1151, 1162, 1204, 1257, 1310, 1312, 1313, 1326, 1330, 1344, 1467, 1467, 1476, 1482, 1599, 1653, 1668, 2704, 3024, 3026, 3092, 3112, 3112, 3129, 3130, 3138, 3142, 3148, 3153, 3174
Zero-point energy: 115.7 kcal/mol
Entropy at 298.15 K (vibrations below 60 cm^-1 counted as 60): 484.7 J/(mol K)
Rotational constants (GHz): 4.818, 0.200, 0.198

CP(C)/C=C/C=C\C=C\S, C8H13PS

23
CP(C)/C=C/C=C\C=C\S
C -3.07 1.17 -1.75
P -1.23 1.28 -1.79
C -0.97 0.67 -3.51
C -0.83 -0.24 -0.89
C 0.04 -0.25 0.14
C 0.39 -1.45 0.88
C 1.26 -1.51 1.91
C 2.00 -0.40 2.46
C 2.86 -0.56 3.48
S 3.82 0.68 4.26
H -3.42 1.39 -0.74
H -3.49 1.92 -2.42
H -3.43 0.19 -2.05
H -1.35 1.42 -4.21
H 0.09 0.53 -3.69
H -1.49 -0.27 -3.69
H -1.31 -1.18 -1.19
H 0.50 0.69 0.42
H -0.10 -2.36 0.57
H 1.44 -2.47 2.37
H 1.86 0.59 2.04
H 3.02 -1.54 3.92
H 3.40 1.70 3.51

Vibrational wavenumbers, cm⁻¹: 23, 52, 78, 104, 139, 162, 189, 200, 204, 220, 269, 270, 308, 315, 376, 419, 474, 620, 688, 722, 750, 794, 820, 833, 834, 851, 892, 927, 942, 960, 968, 984, 1011, 1044, 1160, 1216, 1264, 1285, 1308, 1314, 1328, 1348, 1437, 1467, 1467, 1476, 1482, 1588, 1644, 1662, 2704, 3024, 3026, 3092, 3112, 3112, 3129, 3130, 3149, 3158, 3168, 3171, 3178
Zero-point energy: 115.9 kcal/mol
Entropy at 298.15 K (vibrations below 60 cm^-1 counted as 60): 483.1 J/(mol K)
Rotational constants (GHz): 2.325, 0.251, 0.241

C/N=C(/CC1CCC1)N(C)C, C9H18N2

29
C/N=C(/CC1CCC1)N(C)C
C 2.40 -2.19 -0.29
N 1.42 -1.34 -0.94
C 1.13 -0.21 -0.42
C 0.15 0.66 -1.15
C -1.22 0.61 -0.48
C -1.98 -0.73 -0.48
C -3.28 0.06 -0.71
C -2.43 1.24 -1.21
N 1.64 0.25 0.82
C 1.65 1.68 1.07
C 1.22 -0.49 2.00
H 2.97 -2.70 -1.06
H 3.08 -1.64 0.37
H 1.90 -2.96 0.30
H 0.49 1.70 -1.22
H 0.06 0.27 -2.17
H -1.16 1.01 0.54
H -1.70 -1.33 -1.35
H -1.90 -1.36 0.41
H -3.77 0.30 0.23
H -4.02 -0.37 -1.39
H -2.28 1.19 -2.29
H -2.73 2.25 -0.94
H 2.09 2.20 0.22
H 0.66 2.10 1.27
H 2.28 1.87 1.94
H 0.24 -0.16 2.36
H 1.15 -1.55 1.77
H 1.94 -0.36 2.80

Vibrational wavenumbers, cm⁻¹: 51, 60, 78, 115, 147, 158, 224, 239, 247, 274, 285, 323, 339, 393, 426, 445, 603, 635, 706, 740, 774, 804, 883, 910, 938, 964, 979, 986, 1036, 1076, 1083, 1100, 1118, 1125, 1132, 1166, 1174, 1198, 1204, 1230, 1256, 1260, 1269, 1273, 1276, 1294, 1325, 1375, 1390, 1430, 1448, 1474, 1481, 1484, 1490, 1491, 1505, 1509, 1512, 1513, 1518, 1530, 1696, 2975, 2979, 3008, 3040, 3052, 3055, 3061, 3067, 3072, 3075, 3080, 3108, 3109, 3113, 3116, 3132, 3134, 3164
Zero-point energy: 165.1 kcal/mol
Entropy at 298.15 K (vibrations below 60 cm^-1 counted as 60): 461.1 J/(mol K)
Rotational constants (GHz): 1.665, 0.698, 0.613